## Heats of reaction (calculated, isolated molecules, 298.15 K, ±0.03 to 0.06 eV)

reaction: heat of reaction (eV), Gibbs energy of reaction (eV), log10 K
CC(CBr)c1nnn[nH]1 + ammonia (N) -> CC(CN)c1nnn[nH]1 + hydrogen bromide (Br): 0.054, 0.089, -1.5
CC(CBr)c1nnn[nH]1 + chlorine (ClCl) -> CC(Cl)(CBr)c1nnn[nH]1 + hydrogen chloride (Cl): -1.226, -1.192, 20.2
CC(CC(=O)O)N1CCCC2CCCSC2N1 + hydrogen peroxide (OO) -> CC(CC(=O)O)N1CCCC2CCCS(=O)C2N1 + water (O): -2.294, -2.181, 36.9
CC(CC(=O)O)N1CCCC2CCCSC2N1 + methane (C) -> CCC(C)N1CCCC2CCCSC2N1 + formic acid (O=CO): 0.513, 0.383, -6.5
CC(CC(=O)OB(O)O)OCc1cccc(C(=O)OC[N+](=O)[O-])c1 + water (O) -> CC(CC(=O)OB(O)O)OCc1cccc(C(=O)O)c1 + O=[N+]([O-])CO: -0.029, -0.132, 2.2
CC(CC(=O)OB(O)O)OCc1cccc(C(=O)OC[N+](=O)[O-])c1 + chlorine (ClCl) -> CC(Cl)(CC(=O)OB(O)O)OCc1cccc(C(=O)OC[N+](=O)[O-])c1 + hydrogen chloride (Cl): -1.305, -1.271, 21.5
CC(CC(=O)c1ccccc1)Oc1cc(F)c(C(=O)F)cc1C#N + methanol (CO) -> COC(O)(CC(C)Oc1cc(F)c(C(=O)F)cc1C#N)c1ccccc1: -0.230, 0.359, -6.1
CC(CC(=O)c1ccccc1)Oc1cc(F)c(C(=O)F)cc1C#N + water (O) -> CC(CC(=O)c1ccccc1)Oc1cc(F)c(C(=O)F)cc1C(N)=O: -0.842, -0.299, 5.0
CC(CC(C)(C)c1cc(CO)cc2cnncc12)c1ccccc1 + nitric acid (O[N+](=O)[O-]) -> CC(CC(C)(C)c1cc(CO)cc2cnncc12)c1cccc([N+](=O)[O-])c1 + water (O): -1.280, -1.214, 20.5
CC(CC(C)(C)c1cc(CO)cc2cnncc12)c1ccccc1 + chlorine (ClCl) -> CC(CC(C)(CCl)c1cc(CO)cc2cnncc12)c1ccccc1 + hydrogen chloride (Cl): -1.222, -1.192, 20.2
CC(CC(C)C1CCCCO1)c1cocn1 + nitric acid (O[N+](=O)[O-]) -> CC(CC(C)C1CCCCO1)c1ncoc1[N+](=O)[O-] + water (O): -1.012, -0.938, 15.8
CC(CC(C)C1CCCCO1)c1cocn1 + nitric acid (O[N+](=O)[O-]) -> CC(CC(C)C1CCCCO1)c1coc([N+](=O)[O-])n1 + water (O): -0.845, -0.778, 13.2